# Bond dissociation enthalpy by substituent, calculated (gas phase, 298.15 K, machine-learned potential, ±0.02 eV)

| substituent | molecule | product | bond dissociation enthalpy (eV) |
| --- | --- | --- | --- |
| aminomethyl | COCCC(CN)CO | COCCC([CH]O)CN + [H] | 4.034 |
| H | COCCCCO | COCCC[CH]O + [H] | 4.066 |
| methylsulfonyl | COCCC(CO)S(C)(=O)=O | COCCC([CH]O)S(C)(=O)=O + [H] | 4.085 |
| isopropenyl | C=C(C)C(CO)CCOC | C=C(C)C([CH]O)CCOC + [H] | 4.108 |
| carboxy | COCCC(CO)C(=O)O | COCCC([CH]O)C(=O)O + [H] | 4.113 |
| hydroxy | COCCC(O)CO | COCCC(O)[CH]O + [H] | 4.122 |

| substituent | molecule | product | bond dissociation enthalpy (eV) |
| --- | --- | --- | --- |
| dimethylamino | CN(C)c1nc2ccc(C=O)cc2[nH]1 | CN(C)C1=Nc2ccc(C=O)cc2[N]1 + [H] | 3.655 |
| amino | Nc1nc2ccc(C=O)cc2[nH]1 | NC1=Nc2ccc(C=O)cc2[N]1 + [H] | 3.836 |
| methylthio | CSc1nc2ccc(C=O)cc2[nH]1 | CSC1=Nc2ccc(C=O)cc2[N]1 + [H] | 4.087 |
| mercapto | O=Cc1ccc2nc(S)[nH]c2c1 | O=Cc1ccc2c(c1)[N]C(S)=N2 + [H] | 4.119 |
| methoxy | COc1nc2ccc(C=O)cc2[nH]1 | COC1=Nc2ccc(C=O)cc2[N]1 + [H] | 4.149 |
| hydroxy | O=Cc1ccc2nc(O)[nH]c2c1 | O=Cc1ccc2c(c1)[N]C(O)=N2 + [H] | 4.164 |
| phenyl | O=Cc1ccc2nc(-c3ccccc3)[nH]c2c1 | O=Cc1ccc2c(c1)[N]C(c1ccccc1)=N2 + [H] | 4.191 |
| acetamido | CC(=O)Nc1nc2ccc(C=O)cc2[nH]1 | CC(=O)NC1=Nc2ccc(C=O)cc2[N]1 + [H] | 4.224 |
| fluoro | O=Cc1ccc2nc(F)[nH]c2c1 | O=Cc1ccc2c(c1)[N]C(F)=N2 + [H] | 4.226 |
| vinyl | C=Cc1nc2ccc(C=O)cc2[nH]1 | C=CC1=Nc2ccc(C=O)cc2[N]1 + [H] | 4.231 |
| cyclopropyl | O=Cc1ccc2nc(C3CC3)[nH]c2c1 | O=Cc1ccc2c(c1)[N]C(C1CC1)=N2 + [H] | 4.260 |
| chloro | O=Cc1ccc2nc(Cl)[nH]c2c1 | O=Cc1ccc2c(c1)[N]C(Cl)=N2 + [H] | 4.307 |
| tert-butyl | CC(C)(C)c1nc2ccc(C=O)cc2[nH]1 | CC(C)(C)C1=Nc2ccc(C=O)cc2[N]1 + [H] | 4.321 |
| bromo | O=Cc1ccc2nc(Br)[nH]c2c1 | O=Cc1ccc2c(c1)[N]C(Br)=N2 + [H] | 4.324 |
| ethyl | CCc1nc2ccc(C=O)cc2[nH]1 | CCC1=Nc2ccc(C=O)cc2[N]1 + [H] | 4.333 |
| isopropyl | CC(C)c1nc2ccc(C=O)cc2[nH]1 | CC(C)C1=Nc2ccc(C=O)cc2[N]1 + [H] | 4.336 |
| methyl | Cc1nc2ccc(C=O)cc2[nH]1 | CC1=Nc2ccc(C=O)cc2[N]1 + [H] | 4.340 |
| hydroxymethyl | O=Cc1ccc2nc(CO)[nH]c2c1 | O=Cc1ccc2c(c1)[N]C(CO)=N2 + [H] | 4.371 |
| ethynyl | C#Cc1nc2ccc(C=O)cc2[nH]1 | C#CC1=Nc2ccc(C=O)cc2[N]1 + [H] | 4.372 |
| acetoxy | CC(=O)Oc1nc2ccc(C=O)cc2[nH]1 | CC(=O)OC1=Nc2ccc(C=O)cc2[N]1 + [H] | 4.380 |
| benzyl | O=Cc1ccc2nc(Cc3ccccc3)[nH]c2c1 | O=Cc1ccc2c(c1)[N]C(Cc1ccccc1)=N2 + [H] | 4.394 |
| cyano | N#Cc1nc2ccc(C=O)cc2[nH]1 | N#CC1=Nc2ccc(C=O)cc2[N]1 + [H] | 4.402 |
| H | O=Cc1ccc2nc[nH]c2c1 | O=Cc1ccc2c(c1)[N]C=N2 + [H] | 4.413 |
| aminomethyl | NCc1nc2ccc(C=O)cc2[nH]1 | NCC1=Nc2ccc(C=O)cc2[N]1 + [H] | 4.414 |
| trifluoromethyl | O=Cc1ccc2nc(C(F)(F)F)[nH]c2c1 | O=Cc1ccc2c(c1)[N]C(C(F)(F)F)=N2 + [H] | 4.470 |
| methylsulfonyl | CS(=O)(=O)c1nc2ccc(C=O)cc2[nH]1 | CS(=O)(=O)C1=Nc2ccc(C=O)cc2[N]1 + [H] | 4.517 |
| nitro | O=Cc1ccc2nc([N+](=O)[O-])[nH]c2c1 | O=Cc1ccc2c(c1)[N]C([N+](=O)[O-])=N2 + [H] | 4.540 |
| formyl | O=Cc1ccc2nc(C=O)[nH]c2c1 | O=CC1=Nc2ccc(C=O)cc2[N]1 + [H] | 4.603 |
| methoxycarbonyl | COC(=O)c1nc2ccc(C=O)cc2[nH]1 | COC(=O)C1=Nc2ccc(C=O)cc2[N]1 + [H] | 4.611 |
| carboxy | O=Cc1ccc2nc(C(=O)O)[nH]c2c1 | O=Cc1ccc2c(c1)[N]C(C(=O)O)=N2 + [H] | 4.641 |
| acetyl | CC(=O)c1nc2ccc(C=O)cc2[nH]1 | CC(=O)C1=Nc2ccc(C=O)cc2[N]1 + [H] | 4.645 |
| carbamoyl | NC(=O)c1nc2ccc(C=O)cc2[nH]1 | NC(=O)C1=Nc2ccc(C=O)cc2[N]1 + [H] | 4.673 |

| substituent | molecule | product | bond dissociation enthalpy (eV) |
| --- | --- | --- | --- |
| tert-butyl | CC(C)(C)c1cccnc1C(C)(C)C | CC(C)(C)c1[c]ccnc1C(C)(C)C + [H] | 4.641 |
| phenyl | CC(C)(C)c1cccnc1-c1ccccc1 | CC(C)(C)c1[c]ccnc1-c1ccccc1 + [H] | 4.740 |
| trifluoromethyl | CC(C)(C)c1cccnc1C(F)(F)F | CC(C)(C)c1[c]ccnc1C(F)(F)F + [H] | 4.740 |
| isopropyl | CC(C)c1ncccc1C(C)(C)C | CC(C)c1ncc[c]c1C(C)(C)C + [H] | 4.740 |
| ethyl | CCc1ncccc1C(C)(C)C | CCc1ncc[c]c1C(C)(C)C + [H] | 4.742 |
| benzyl | CC(C)(C)c1cccnc1Cc1ccccc1 | CC(C)(C)c1[c]ccnc1Cc1ccccc1 + [H] | 4.742 |
| methyl | Cc1ncccc1C(C)(C)C | Cc1ncc[c]c1C(C)(C)C + [H] | 4.744 |
| aminomethyl | CC(C)(C)c1cccnc1CN | CC(C)(C)c1[c]ccnc1CN + [H] | 4.747 |
| methylsulfonyl | CC(C)(C)c1cccnc1S(C)(=O)=O | CC(C)(C)c1[c]ccnc1S(C)(=O)=O + [H] | 4.749 |
| cyclopropyl | CC(C)(C)c1cccnc1C1CC1 | CC(C)(C)c1[c]ccnc1C1CC1 + [H] | 4.750 |
| vinyl | C=Cc1ncccc1C(C)(C)C | C=Cc1ncc[c]c1C(C)(C)C + [H] | 4.750 |
| carbamoyl | CC(C)(C)c1cccnc1C(N)=O | CC(C)(C)c1[c]ccnc1C(N)=O + [H] | 4.752 |
| methylthio | CSc1ncccc1C(C)(C)C | CSc1ncc[c]c1C(C)(C)C + [H] | 4.758 |
| bromo | CC(C)(C)c1cccnc1Br | CC(C)(C)c1[c]ccnc1Br + [H] | 4.761 |
| hydroxymethyl | CC(C)(C)c1cccnc1CO | CC(C)(C)c1[c]ccnc1CO + [H] | 4.761 |
| acetyl | CC(=O)c1ncccc1C(C)(C)C | CC(=O)c1ncc[c]c1C(C)(C)C + [H] | 4.762 |
| carboxy | CC(C)(C)c1cccnc1C(=O)O | CC(C)(C)c1[c]ccnc1C(=O)O + [H] | 4.765 |
| formyl | CC(C)(C)c1cccnc1C=O | CC(C)(C)c1[c]ccnc1C=O + [H] | 4.766 |
| mercapto | CC(C)(C)c1cccnc1S | CC(C)(C)c1[c]ccnc1S + [H] | 4.768 |
| amino | CC(C)(C)c1cccnc1N | CC(C)(C)c1[c]ccnc1N + [H] | 4.768 |
| acetamido | CC(=O)Nc1ncccc1C(C)(C)C | CC(=O)Nc1ncc[c]c1C(C)(C)C + [H] | 4.769 |
| dimethylamino | CN(C)c1ncccc1C(C)(C)C | CN(C)c1ncc[c]c1C(C)(C)C + [H] | 4.773 |
| methoxycarbonyl | COC(=O)c1ncccc1C(C)(C)C | COC(=O)c1ncc[c]c1C(C)(C)C + [H] | 4.776 |
| chloro | CC(C)(C)c1cccnc1Cl | CC(C)(C)c1[c]ccnc1Cl + [H] | 4.777 |
| ethynyl | C#Cc1ncccc1C(C)(C)C | C#Cc1ncc[c]c1C(C)(C)C + [H] | 4.787 |
| nitro | CC(C)(C)c1cccnc1[N+](=O)[O-] | CC(C)(C)c1[c]ccnc1[N+](=O)[O-] + [H] | 4.798 |
| H | 3-tert-butylpyridine, CC(C)(C)c1cccnc1 | CC(C)(C)c1[c]ccnc1 + [H] | 4.800 |
| methoxy | COc1ncccc1C(C)(C)C | COc1ncc[c]c1C(C)(C)C + [H] | 4.801 |
| acetoxy | CC(=O)Oc1ncccc1C(C)(C)C | CC(=O)Oc1ncc[c]c1C(C)(C)C + [H] | 4.806 |
| cyano | CC(C)(C)c1cccnc1C#N | CC(C)(C)c1[c]ccnc1C#N + [H] | 4.813 |
| hydroxy | CC(C)(C)c1cccnc1O | CC(C)(C)c1[c]ccnc1O + [H] | 4.813 |
| fluoro | CC(C)(C)c1cccnc1F | CC(C)(C)c1[c]ccnc1F + [H] | 4.832 |